Relaxed molecules, computed positions (nm). Atoms in the order of the SMILES, hydrogens last

FC(F)(F)O[C@H]1CC[C@@H](C2CC2)C1

Bonds of each atom but hydrogen, with their lengths:
F1: C2 0.1341
C2: F1 0.1341, F3 0.1321, F4 0.1341, O5 0.1333
F3: C2 0.1321
F4: C2 0.1341
O5: C2 0.1333, C6 0.1446
C6: O5 0.1446, C7 0.1537, C13 0.1522, H14 0.1090
C7: C6 0.1537, C8 0.1539, H15 0.1088, H16 0.1088
C8: C7 0.1539, C9 0.1534, H17 0.1091, H18 0.1088
C9: C8 0.1534, C10 0.1500, C13 0.1527, H19 0.1096
C10: C9 0.1500, C11 0.1502, C12 0.1501, H20 0.1084
C11: C10 0.1502, C12 0.1505, H21 0.1080, H22 0.1079
C12: C10 0.1501, C11 0.1505, H23 0.1080, H24 0.1079
C13: C6 0.1522, C9 0.1527, H25 0.1087, H26 0.1093

26
FC(F)(F)O[C@H]1CC[C@@H](C2CC2)C1
F -0.0734 0.1398 -0.4017
C -0.1663 0.1408 -0.3050
F -0.2624 0.2237 -0.3418
F -0.2173 0.0168 -0.3012
O -0.1181 0.1812 -0.1875
C -0.0144 0.0985 -0.1298
C 0.0719 0.1868 -0.0383
C 0.0889 0.1071 0.0923
C 0.0458 -0.0360 0.0576
C 0.0093 -0.1198 0.1765
C 0.1173 -0.1937 0.2503
C 0.0171 -0.2694 0.1673
C -0.0685 -0.0127 -0.0410
H 0.0450 0.0575 -0.2115
H 0.1674 0.2089 -0.0856
H 0.0209 0.2815 -0.0221
H 0.0216 0.1459 0.1689
H 0.1899 0.1117 0.1324
H 0.1279 -0.0858 0.0047
H -0.0713 -0.0796 0.2369
H 0.2179 -0.1851 0.2119
H 0.1101 -0.2016 0.3577
H 0.0511 -0.3115 0.0738
H -0.0574 -0.3279 0.2190
H -0.0976 -0.1017 -0.0963
H -0.1560 0.0248 0.0127

C[C@H](CC=O)[C@H]1CO1

Bonds of each atom but hydrogen, with their lengths:
C1: C2 0.1523, H9 0.1088, H10 0.1089, H11 0.1092
C2: C1 0.1523, C3 0.1523, C6 0.1505, H12 0.1092
C3: C2 0.1523, C4 0.1504, H13 0.1095, H14 0.1096
C4: C3 0.1504, O5 0.1207, H15 0.1106
O5: C4 0.1207
C6: C2 0.1505, C7 0.1460, O8 0.1428, H16 0.1088
C7: C6 0.1460, O8 0.1433, H17 0.1081, H18 0.1082
O8: C6 0.1428, C7 0.1433

Double bond: C4=O5

18
C[C@H](CC=O)[C@H]1CO1
C -0.1022 -0.0524 -0.1649
C -0.0039 -0.0181 -0.0537
C 0.0071 -0.1325 0.0462
C 0.1237 -0.1246 0.1408
O 0.2134 -0.0442 0.1328
C -0.0479 0.1081 0.0156
C 0.0460 0.2125 0.0555
O -0.0362 0.2281 -0.0609
H -0.1118 0.0312 -0.2339
H -0.0692 -0.1398 -0.2208
H -0.2011 -0.0741 -0.1240
H 0.0947 0.0007 -0.0966
H 0.0164 -0.2284 -0.0059
H -0.0842 -0.1417 0.1061
H 0.1246 -0.2010 0.2207
H -0.1420 0.1005 0.0697
H 0.1512 0.1971 0.0357
H 0.0214 0.2786 0.1375

C[C@H](N)c1cccs1

Bonds of each atom but hydrogen, with their lengths:
C1: C2 0.1524, H9 0.1088, H10 0.1091, H11 0.1088
C2: C1 0.1524, N3 0.1463, C4 0.1498, H12 0.1097
N3: C2 0.1463, H13 0.1012, H14 0.1011
C4: C2 0.1498, C5 0.1368, S8 0.1721
C5: C4 0.1368, C6 0.1423, H15 0.1080
C6: C5 0.1423, C7 0.1366, H16 0.1079
C7: C6 0.1366, S8 0.1713, H17 0.1077
S8: C4 0.1721, C7 0.1713

Aromatic bonds: C4:C5, C4:S8, C5:C6, C6:C7, C7:S8

17
C[C@H](N)c1cccs1
C -0.0327 0.1785 0.1079
C -0.0391 0.1097 -0.0279
N -0.1782 0.1095 -0.0731
C 0.0104 -0.0315 -0.0200
C 0.1357 -0.0784 -0.0484
C 0.1506 -0.2172 -0.0209
C 0.0356 -0.2726 0.0276
S -0.0906 -0.1574 0.0396
H -0.0959 0.1255 0.1789
H -0.0677 0.2815 0.1002
H 0.0694 0.1794 0.1454
H 0.0281 0.1627 -0.0966
H -0.2137 0.2042 -0.0774
H -0.1856 0.0700 -0.1659
H 0.2144 -0.0154 -0.0872
H 0.2415 -0.2730 -0.0372
H 0.0179 -0.3752 0.0550

FC[SiH2]c1ccc(C(F)(F)F)cc1

Bonds of each atom but hydrogen, with their lengths:
F1: C2 0.1403
C2: F1 0.1403, Si3 0.1888, H14 0.1090, H15 0.1092
Si3: C2 0.1888, C4 0.1863, H16 0.1476, H17 0.1478
C4: Si3 0.1863, C5 0.1400, C13 0.1400
C5: C4 0.1400, C6 0.1389, H18 0.1082
C6: C5 0.1389, C7 0.1389, H19 0.1081
C7: C6 0.1389, C8 0.1501, C12 0.1391
C8: C7 0.1501, F9 0.1340, F10 0.1337, F11 0.1336
F9: C8 0.1340
F10: C8 0.1337
F11: C8 0.1336
C12: C7 0.1391, C13 0.1390, H20 0.1080
C13: C4 0.1400, C12 0.1390, H21 0.1082

Aromatic bonds: C4:C5, C4:C13, C5:C6, C6:C7, C7:C12, C12:C13

21
FC[SiH2]c1ccc(C(F)(F)F)cc1
F 0.0180 0.1899 0.3189
C -0.0462 0.2730 0.2258
Si 0.0386 0.2545 0.0581
C 0.0231 0.0792 -0.0031
C -0.0255 0.0525 -0.1316
C -0.0369 -0.0778 -0.1784
C 0.0002 -0.1834 -0.0962
C -0.0164 -0.3246 -0.1443
F -0.1377 -0.3729 -0.1140
F -0.0029 -0.3341 -0.2770
F 0.0731 -0.4070 -0.0891
C 0.0481 -0.1597 0.0322
C 0.0595 -0.0290 0.0780
H -0.1511 0.2435 0.2222
H -0.0409 0.3753 0.2635
H 0.1802 0.2930 0.0741
H -0.0279 0.3449 -0.0381
H -0.0547 0.1342 -0.1962
H -0.0739 -0.0972 -0.2781
H 0.0765 -0.2425 0.0954
H 0.0967 -0.0116 0.1781